Computed positions (nm) and forces (kJ/mol/nm, ±9), distorted molecules. Atoms in the order of the SMILES, hydrogens last

C#CC/C=C(\c1ccc(C)cc1)C1CC1

Energy above the relaxed shape: 547.4 kJ/mol

atom x y z Fx Fy Fz
C1 -0.0561 0.3712 0.2867 896 1173 689
C2 -0.1029 0.2804 0.2264 -129 1022 180
C3 -0.1699 0.1803 0.1553 1637 -177 -2665
C4 -0.1194 0.0568 0.2041 2628 -8750 -184
C5 -0.0542 -0.0595 0.1303 -186 6782 1558
C6 0.0061 -0.0143 -0.0029 -10068 -6882 2565
C7 -0.0782 -0.0577 -0.1056 -3344 -855 -5351
C8 -0.0645 -0.0281 -0.2478 3768 536 1925
C9 0.0676 0.0497 -0.2770 -4462 -2618 2321
C10 0.1014 0.0702 -0.4143 197 1545 -1081
C11 0.1350 0.0839 -0.1648 3686 2526 -10
C12 0.1050 0.0519 -0.0302 8179 5508 -979
C13 -0.0119 -0.1863 0.1880 -1271 2508 6039
C14 -0.0137 -0.2977 0.1094 3640 -4988 7249
C15 0.1257 -0.2471 0.1645 -3884 4365 -6201
H16 -0.0039 0.4510 0.3304 169 356 352
H17 -0.1358 0.1881 0.0469 -1191 75 952
H18 -0.2715 0.1835 0.1783 -1875 320 -432
H19 -0.1431 0.0184 0.3056 -200 836 -451
H20 -0.1776 -0.1131 -0.0962 1580 542 933
H21 -0.1192 -0.0790 -0.3329 364 868 1363
H22 0.0471 0.1543 -0.4573 -281 -84 -80
H23 0.0804 -0.0168 -0.4695 -305 -967 -839
H24 0.2030 0.0951 -0.4289 1236 153 -40
H25 0.2320 0.1504 -0.1768 -1832 -1419 21
H26 0.1673 0.0853 0.0557 -54 39 -1043
H27 -0.0516 -0.2051 0.2981 689 709 -2162
H28 -0.0176 -0.3948 0.1572 -1110 -12 -137
H29 -0.0263 -0.2964 0.0191 -1299 248 -9258
H30 0.1791 -0.1880 0.0891 156 -461 517
H31 0.1740 -0.2918 0.2339 2664 -2894 4252

N#CCOC(=O)/C=C\CF

Energy above the relaxed shape: 141.1 kJ/mol

atom x y z Fx Fy Fz
N1 0.1369 0.0114 0.3633 6475 8367 6518
C2 0.0788 -0.0612 0.3100 -6820 -9236 -8207
C3 0.0152 -0.1620 0.2130 -1478 1216 1328
O4 -0.0829 -0.0943 0.1202 2217 -1045 1733
C5 -0.0150 -0.0324 0.0164 -10972 310 1106
O6 0.0939 -0.0362 -0.0030 9907 -344 -1396
C7 -0.1212 0.0319 -0.0675 1561 -138 -125
C8 -0.0836 0.0975 -0.1781 -408 -465 1124
C9 0.0551 0.1182 -0.2260 -978 2827 -180
F10 0.0428 0.2059 -0.3407 490 -1085 1192
H11 -0.0442 -0.2289 0.2804 390 360 -1118
H12 0.0921 -0.2140 0.1560 -145 147 184
H13 -0.2216 0.0190 -0.0351 -541 132 -1
H14 -0.1623 0.1441 -0.2308 -445 477 -870
H15 0.1022 0.0299 -0.2529 881 -1447 -786
H16 0.1153 0.1693 -0.1492 -135 -77 -500